Relaxed molecules, computed positions (Å). Atoms in the order of the SMILES, hydrogens last

atom	x (Å)	y (Å)	z (Å)
C1	1.266	-0.232	-3.070
C2	0.992	0.075	-1.670
C3	0.761	0.322	-0.511
C4	0.493	0.641	0.891
O5	1.665	0.523	1.696
C6	-0.505	-0.319	1.540
O7	0.008	-1.627	1.582
C8	-1.821	-0.407	0.784
C9	-2.498	0.885	0.717
N10	-3.004	1.925	0.680
H11	1.334	0.681	-3.658
H12	0.475	-0.852	-3.486
H13	2.206	-0.772	-3.163
H14	0.090	1.655	0.960
H15	2.402	0.892	1.205
H16	-0.685	0.058	2.552
H17	0.917	-1.553	1.892
H18	-1.629	-0.769	-0.226
H19	-2.466	-1.126	1.286

Bonds of each atom but hydrogen, with their lengths:
C1: C2 1.459, H11 1.088, H12 1.088, H13 1.088
C2: C1 1.459, C3 1.207
C3: C2 1.207, C4 1.463
C4: C3 1.463, O5 1.427, C6 1.529, H14 1.093
O5: C4 1.427, H15 0.959
C6: C4 1.529, O7 1.406, C8 1.520, H16 1.095
O7: C6 1.406, H17 0.963
C8: C6 1.520, C9 1.460, H18 1.090, H19 1.089
C9: C8 1.460, N10 1.157
N10: C9 1.157

Triple bonds: C2#C3, C9#N10

SMILES: CC#C[C@H](O)[C@H](O)CC#N


atom	x (Å)	y (Å)	z (Å)
N1	0.207	-2.344	0.054
C2	-0.576	-1.290	0.363
O3	-1.667	-1.365	0.892
C4	-0.003	0.039	-0.001
C5	-0.612	1.301	0.204
C6	0.313	2.152	-0.298
Cl7	0.354	3.834	-0.433
O8	1.387	1.493	-0.767
N9	1.173	0.136	-0.571
H10	-0.116	-3.265	0.283
H11	1.106	-2.206	-0.370
H12	-1.565	1.516	0.646

Bonds of each atom but hydrogen, with their lengths:
N1: C2 1.349, H10 1.003, H11 1.004
C2: N1 1.349, O3 1.215, C4 1.492
O3: C2 1.215
C4: C2 1.492, C5 1.416, N9 1.310
C5: C4 1.416, C6 1.353, H12 1.072
C6: C5 1.353, Cl7 1.688, O8 1.345
Cl7: C6 1.688
O8: C6 1.345, N9 1.388
N9: C4 1.310, O8 1.388

Double bond: C2=O3
Aromatic bonds: C4:C5, C4:N9, C5:C6, C6:O8, O8:N9

SMILES: NC(=O)c1cc(Cl)on1